# Tautomeric equilibria (computed, isolated molecules, 298.15 K, ±0.3 kcal/mol)

{"tautomer_a": "CC(=O)CCCCCO", "tautomer_b": "CC(O)=CCCCCO", "delta_h_a_to_b_kcal_per_mol": 8.6, "delta_g_a_to_b_kcal_per_mol": 8.9, "b_at_equilibrium": "<1"}
{"tautomer_a": "CC(=O)CCCCCO", "tautomer_b": "C=C(O)CCCCCO", "delta_h_a_to_b_kcal_per_mol": 12.8, "delta_g_a_to_b_kcal_per_mol": 13.4, "b_at_equilibrium": "<1"}
{"tautomer_a": "N#CC1CCCC1=O", "tautomer_b": "N#CC1=C(O)CCC1", "delta_h_a_to_b_kcal_per_mol": 3.1, "delta_g_a_to_b_kcal_per_mol": 3.2, "b_at_equilibrium": "<1"}
{"tautomer_a": "N#CC1CCCC1=O", "tautomer_b": "N#CC1CCC=C1O", "delta_h_a_to_b_kcal_per_mol": 10.2, "delta_g_a_to_b_kcal_per_mol": 10.3, "b_at_equilibrium": "<1"}
{"tautomer_a": "O=C=CS", "tautomer_b": "O=CC=S", "delta_h_a_to_b_kcal_per_mol": 2.9, "delta_g_a_to_b_kcal_per_mol": 3.0, "b_at_equilibrium": "<1"}
{"tautomer_a": "O=C=CS", "tautomer_b": "OC=C=S", "delta_h_a_to_b_kcal_per_mol": 18.9, "delta_g_a_to_b_kcal_per_mol": 18.9, "b_at_equilibrium": "<1"}
{"tautomer_a": "O=C=CS", "tautomer_b": "OC#CS", "delta_h_a_to_b_kcal_per_mol": 31.4, "delta_g_a_to_b_kcal_per_mol": 31.0, "b_at_equilibrium": "<1"}
{"tautomer_a": "CC(=O)C(C)C#N", "tautomer_b": "C=C(O)C(C)C#N", "delta_h_a_to_b_kcal_per_mol": 11.0, "delta_g_a_to_b_kcal_per_mol": 11.7, "b_at_equilibrium": "<1"}
{"tautomer_a": "CC(=O)C(C)C#N", "tautomer_b": "CC(O)=C(C)C#N", "delta_h_a_to_b_kcal_per_mol": 3.8, "delta_g_a_to_b_kcal_per_mol": 3.7, "b_at_equilibrium": "<1"}
{"tautomer_a": "Cc1cn[nH]c1N", "tautomer_b": "Cc1c[nH]nc1N", "delta_h_a_to_b_kcal_per_mol": -3.0, "delta_g_a_to_b_kcal_per_mol": -2.2, "b_at_equilibrium": 98}
{"tautomer_a": "Cc1cn[nH]c1N", "tautomer_b": "CC1C=NN=C1N", "delta_h_a_to_b_kcal_per_mol": 13.6, "delta_g_a_to_b_kcal_per_mol": 14.9, "b_at_equilibrium": "<1"}
{"tautomer_a": "Cc1cn[nH]c1N", "tautomer_b": "CC1C=NNC1=N", "delta_h_a_to_b_kcal_per_mol": 13.0, "delta_g_a_to_b_kcal_per_mol": 13.7, "b_at_equilibrium": "<1"}
{"tautomer_a": "Cc1cn[nH]c1N", "tautomer_b": "Cc1c[nH][nH]c1=N", "delta_h_a_to_b_kcal_per_mol": 17.2, "delta_g_a_to_b_kcal_per_mol": 18.6, "b_at_equilibrium": "<1"}